A relaxed molecule: calculated positions (Å); atoms in the order of the SMILES, hydrogens last

C=CCCOC(=N)CN:

Bonds of each atom but hydrogen, with their lengths:
C1: C2 1.332, H10 1.083, H11 1.081
C2: C1 1.332, C3 1.497, H12 1.083
C3: C2 1.497, C4 1.515, H13 1.091, H14 1.092
C4: C3 1.515, O5 1.433, H15 1.089, H16 1.089
O5: C4 1.433, C6 1.345
C6: O5 1.345, N7 1.266, C8 1.509
N7: C6 1.266, H17 1.017
C8: C6 1.509, N9 1.454, H18 1.091, H19 1.093
N9: C8 1.454, H20 1.009, H21 1.010

Double bonds: C1=C2, C6=N7

Angles: C1–C2–C3 124°, C2–C3–C4 113°, C3–C4–O5 107°, C4–O5–C6 115°, O5–C6–N7 123°, O5–C6–C8 110°, N7–C6–C8 127°, C6–C8–N9 111°

C1: at (-2.227, -0.708, -3.003)
C2: at (-1.357, -0.060, -2.230)
C3: at (0.117, -0.321, -2.222)
C4: at (0.621, -0.790, -0.872)
O5: at (0.400, 0.278, 0.057)
C6: at (0.795, 0.036, 1.320)
N7: at (1.309, -1.066, 1.674)
C8: at (0.538, 1.246, 2.185)
N9: at (0.748, 0.933, 3.589)
H10: at (-1.902, -1.472, -3.698)
H11: at (-3.285, -0.490, -2.966)
H12: at (-1.716, 0.697, -1.544)
H13: at (0.362, -1.084, -2.963)
H14: at (0.658, 0.588, -2.494)
H15: at (1.684, -1.025, -0.897)
H16: at (0.088, -1.676, -0.529)
H17: at (1.537, -0.996, 2.663)
H18: at (1.246, 2.020, 1.885)
H19: at (-0.460, 1.622, 1.944)
H20: at (0.918, 1.774, 4.119)
H21: at (-0.071, 0.493, 3.984)